Calculated positions (Å), molecules relaxed and distorted. Atoms in the order of the SMILES, hydrogens last

## C=C[C@H](C=O)OC/C=C\c1cccs1

Relaxed:
26
positions
C 0.575 0.706 2.821
C 0.868 1.525 1.813
C -0.150 2.045 0.834
C -0.390 3.512 1.137
O 0.353 4.392 0.787
O -1.405 1.409 0.938
C -1.449 0.159 0.257
C -1.465 0.362 -1.225
C -0.752 -0.319 -2.134
C 0.129 -1.451 -1.859
C -0.003 -2.471 -0.950
C 1.072 -3.397 -0.990
C 2.005 -3.071 -1.932
S 1.578 -1.647 -2.775
H -0.433 0.349 2.973
H 1.341 0.379 3.509
H 1.877 1.893 1.669
H 0.246 1.977 -0.185
H -1.300 3.705 1.731
H -2.370 -0.316 0.596
H -0.607 -0.468 0.558
H -2.098 1.171 -1.569
H -0.824 -0.013 -3.170
H -0.863 -2.576 -0.307
H 1.146 -4.266 -0.355
H 2.916 -3.592 -2.174

463.1 kJ/mol higher:
26
positions
C 0.578 0.778 2.837
C 0.831 1.543 1.816
C -0.192 2.082 0.903
C -0.337 3.424 1.109
O 0.288 4.502 0.757
O -1.446 1.414 0.954
C -1.369 0.184 0.378
C -1.332 0.336 -1.233
C -0.768 -0.285 -2.172
C 0.086 -1.382 -1.890
C -0.022 -2.387 -0.868
C 1.056 -3.373 -0.858
C 2.104 -3.103 -1.915
S 1.559 -1.639 -2.621
H -0.407 0.407 2.997
H 1.380 0.331 3.371
H 2.123 1.931 1.589
H 0.213 1.878 -0.233
H -1.269 3.846 1.715
H -2.265 -0.309 0.691
H -0.540 -0.400 0.628
H -2.115 1.081 -1.582
H -0.834 0.005 -3.088
H -0.895 -2.552 -0.243
H 1.171 -4.309 -0.277
H 2.877 -3.521 -2.183

## C=CO[C@H](/C=C/B(O)O)CC(=O)O

Relaxed:
24
positions
C -2.329 0.066 -1.484
C -2.100 0.904 -0.473
O -0.918 1.166 0.146
C 0.252 0.595 -0.416
C 0.462 -0.836 -0.010
C -0.248 -1.498 0.909
B 0.029 -2.973 1.330
O 0.868 -3.821 0.660
O -0.602 -3.449 2.437
C 1.398 1.464 0.074
C 1.345 2.834 -0.549
O 0.931 3.079 -1.650
O 1.857 3.775 0.267
H -1.568 -0.551 -1.931
H -3.335 -0.004 -1.867
H -2.888 1.490 -0.024
H 0.198 0.672 -1.505
H 1.295 -1.313 -0.523
H -1.056 -0.961 1.394
H 1.241 -3.439 -0.134
H -0.372 -4.363 2.612
H 1.371 1.541 1.158
H 2.355 1.017 -0.205
H 1.812 4.608 -0.219

127.2 kJ/mol higher:
24
positions
C -2.410 0.096 -1.544
C -2.084 0.885 -0.422
O -0.934 1.214 0.147
C 0.245 0.577 -0.422
C 0.406 -0.825 -0.019
C -0.169 -1.583 0.922
B -0.018 -2.987 1.367
O 0.857 -3.793 0.630
O -0.629 -3.394 2.477
C 1.404 1.386 0.044
C 1.324 2.826 -0.530
O 0.960 3.058 -1.663
O 1.881 3.781 0.298
H -1.567 -0.518 -1.996
H -3.368 -0.031 -1.919
H -2.894 1.416 -0.033
H 0.153 0.684 -1.466
H 1.273 -1.315 -0.533
H -1.075 -0.942 1.418
H 1.290 -3.466 -0.127
H -0.372 -4.325 2.612
H 1.372 1.566 1.100
H 2.379 1.004 -0.251
H 1.831 4.592 -0.177

## C=C/C=C(/C)C(=O)C#CC

Relaxed:
20
positions
C -3.475 -0.307 -2.329
C -2.422 -0.561 -1.539
C -1.682 0.518 -0.914
C -0.612 0.448 -0.093
C 0.054 1.698 0.411
C -0.021 -0.852 0.328
O -0.592 -1.925 0.246
C 1.328 -0.791 0.873
C 2.450 -0.767 1.322
C 3.800 -0.761 1.868
H -4.027 -1.104 -2.802
H -3.809 0.707 -2.510
H -2.108 -1.576 -1.352
H -2.031 1.517 -1.169
H 1.076 1.776 0.040
H 0.111 1.703 1.500
H -0.500 2.577 0.090
H 4.465 -1.342 1.232
H 4.189 0.252 1.940
H 3.807 -1.207 2.860

33.9 kJ/mol higher:
20
positions
C -3.492 -0.321 -2.326
C -2.431 -0.555 -1.575
C -1.703 0.507 -0.924
C -0.646 0.451 -0.074
C 0.065 1.701 0.410
C -0.003 -0.863 0.312
O -0.610 -1.890 0.209
C 1.318 -0.799 0.821
C 2.459 -0.760 1.349
C 3.779 -0.791 1.864
H -4.028 -1.157 -2.809
H -3.795 0.666 -2.494
H -2.114 -1.568 -1.354
H -2.038 1.512 -1.176
H 1.107 1.771 0.060
H 0.116 1.676 1.490
H -0.479 2.569 0.078
H 4.468 -1.337 1.259
H 4.189 0.257 1.933
H 3.786 -1.221 2.874

## C=C[C@H](C#CC)C[C@H](C=C)C(C)C

Relaxed:
33
positions
C 2.972 1.075 0.616
C 2.312 0.425 -0.340
C 1.358 -0.711 -0.086
C 1.801 -1.914 -0.800
C 2.157 -2.890 -1.415
C 2.596 -4.077 -2.144
C -0.076 -0.348 -0.513
C -0.682 0.795 0.304
C -0.883 0.371 1.728
C -0.349 0.986 2.783
C -1.977 1.325 -0.347
C -2.451 2.600 0.340
C -3.103 0.296 -0.388
H 3.642 1.889 0.382
H 2.858 0.803 1.657
H 2.441 0.709 -1.380
H 1.356 -0.920 0.987
H 2.671 -3.868 -3.210
H 3.573 -4.405 -1.793
H 1.893 -4.896 -2.008
H -0.067 -0.081 -1.574
H -0.692 -1.244 -0.420
H 0.030 1.626 0.305
H -1.498 -0.510 1.890
H -0.523 0.635 3.790
H 0.278 1.860 2.660
H -1.715 1.576 -1.379
H -3.310 3.022 -0.180
H -2.746 2.397 1.370
H -1.662 3.353 0.360
H -2.810 -0.615 -0.908
H -3.969 0.710 -0.905
H -3.424 0.026 0.619

35.0 kJ/mol higher:
33
positions
C 3.016 1.065 0.633
C 2.319 0.414 -0.334
C 1.339 -0.679 -0.079
C 1.796 -1.897 -0.806
C 2.183 -2.895 -1.387
C 2.586 -4.063 -2.157
C -0.040 -0.361 -0.539
C -0.675 0.779 0.297
C -0.909 0.363 1.743
C -0.321 0.972 2.779
C -1.968 1.292 -0.358
C -2.423 2.577 0.364
C -3.128 0.290 -0.374
H 3.650 1.891 0.405
H 2.846 0.782 1.681
H 2.456 0.704 -1.393
H 1.377 -0.936 1.006
H 2.671 -3.888 -3.195
H 3.611 -4.410 -1.813
H 1.895 -4.893 -2.032
H -0.034 -0.075 -1.575
H -0.689 -1.259 -0.419
H 0.046 1.621 0.274
H -1.506 -0.523 1.872
H -0.515 0.630 3.804
H 0.291 1.850 2.662
H -1.704 1.557 -1.374
H -3.325 3.017 -0.162
H -2.741 2.409 1.356
H -1.645 3.358 0.368
H -2.835 -0.615 -0.899
H -3.966 0.699 -0.873
H -3.411 0.034 0.626

## O=[N+]([O-])[C@H](Cl)Cc1ccco1

15.1 kJ/mol higher:
17
positions
O 1.997 -1.549 1.140
N 1.690 -0.389 1.356
O 1.272 0.062 2.406
C 1.822 0.567 0.193
Cl 3.123 1.696 0.563
C 0.504 1.287 -0.023
C -0.587 0.333 -0.336
C -1.622 -0.163 0.386
C -2.296 -1.096 -0.467
C -1.612 -1.098 -1.635
O -0.562 -0.233 -1.577
H 2.123 -0.047 -0.647
H 0.649 1.994 -0.840
H 0.263 1.844 0.880
H -1.847 0.079 1.319
H -3.165 -1.684 -0.237
H -1.734 -1.625 -2.562

Relaxed:
17
positions
O 1.997 -1.549 1.140
N 1.690 -0.389 1.356
O 1.272 0.062 2.406
C 1.822 0.567 0.193
Cl 3.123 1.696 0.563
C 0.504 1.287 -0.023
C -0.587 0.333 -0.336
C -1.622 -0.163 0.386
C -2.296 -1.096 -0.467
C -1.612 -1.098 -1.635
O -0.562 -0.233 -1.577
H 2.123 -0.047 -0.647
H 0.649 1.994 -0.840
H 0.263 1.844 0.880
H -1.867 0.100 1.400
H -3.165 -1.684 -0.237
H -1.734 -1.625 -2.562

## COCC[C@H](CO)C(=O)O

495.3 kJ/mol higher:
22
positions
C -1.693 -1.975 -1.947
O -1.369 -0.889 -1.188
C -1.136 -1.153 0.051
C -0.690 0.084 0.964
C 0.682 0.847 0.254
C 1.827 -0.028 0.061
O 2.899 0.658 -0.301
C 0.686 2.061 0.944
O 1.894 2.197 1.579
O -0.115 2.893 0.958
H -1.864 -1.644 -2.953
H -2.753 -2.402 -1.505
H -1.027 -2.766 -2.053
H -2.037 -1.433 0.682
H -0.249 -1.912 0.288
H -1.467 0.830 0.943
H -0.402 -0.135 1.932
H 0.333 1.180 -0.846
H 2.066 -0.410 1.165
H 1.536 -0.881 -0.350
H 3.258 1.319 0.149
H 0.203 3.703 1.408

Relaxed:
22
positions
C -1.759 -1.952 -1.922
O -1.357 -0.819 -1.187
C -1.108 -1.137 0.163
C -0.674 0.124 0.881
C 0.524 0.812 0.211
C 1.749 -0.089 0.133
O 2.858 0.547 -0.466
C 0.859 2.073 0.963
O 1.899 2.295 1.537
O -0.147 2.965 0.947
H -1.905 -1.636 -2.951
H -2.696 -2.363 -1.534
H -0.994 -2.733 -1.891
H -2.015 -1.534 0.633
H -0.340 -1.917 0.227
H -1.511 0.821 0.911
H -0.422 -0.135 1.912
H 0.230 1.106 -0.798
H 1.999 -0.452 1.135
H 1.518 -0.948 -0.493
H 3.129 1.241 0.140
H 0.160 3.731 1.449